**Calculated conformers of C1C[C@H]2COCN[C@H]2C1 (gas phase, atoms numbered as in the SMILES, hydrogens last, machine-learned potential, ±0.1 kcal/mol)**

conformer: shape | relative energy (kcal/mol)
1: C2 on C3 axial; C9 on C8 equatorial | 0.00
2: differs in other angles | 1.81
3: differs in other angles | 3.51
4: differs in other angles | 3.99